# Tautomers, calculated (isolated molecules, 298.15 K, machine-learned potential, ±0.5 kcal/mol)

tautomer A,tautomer B,ΔH (A to B) (kcal/mol),ΔG (A to B) (kcal/mol)
C=C(O)NCC=C=CB(O)O,CC(=O)NCC=C=CB(O)O,-25.6,-26.3
CC(O)=NCC=C=CB(O)O,CC(=O)NCC=C=CB(O)O,-17.2,-16.3
OC=C1CC2CCCCC2(C#Cc2cc3cnccc3s2)C1,O=CC1CC2CCCCC2(C#Cc2cc3cnccc3s2)C1,-7.7,-7.5